# Geometry and vibrations of O=S(=O)([C@@H]1CCOC1)[C@H]1c2c(Cl)cc(O)cc2[C@@H](Cl)C[C@@H]1Br, C14H15BrCl2O4S, calculated (gas phase, Å, at the energy minimum)

37
O=S(=O)([C@@H]1CCOC1)[C@H]1c2c(Cl)cc(O)cc2[C@@H](Cl)C[C@@H]1Br
C 1.2301 -1.1099 2.2739
C 1.3760 1.4408 -0.4961
H -0.8601 -1.2323 2.5939
Cl -1.9987 1.1350 3.2973
H -2.1410 -0.4721 -3.9120
C -1.8131 -1.0510 -3.0539
H 0.0584 -0.9110 4.0648
Cl 2.5370 0.7228 -1.5689
Br 2.8162 -0.2706 3.0641
H 2.1333 -1.0011 0.3234
H 0.0914 -3.5877 -2.7780
O -1.3547 -1.4777 0.4031
S -0.0245 -1.8593 0.0130
C 0.8664 0.7153 0.5886
H -0.8029 4.9943 0.4952
H -1.0155 0.2456 -1.4885
H -1.3160 -3.3021 -1.7322
H 1.4239 3.2820 -1.6021
O 0.4492 -3.1832 0.3162
C -0.6060 -2.8368 -2.4225
H -0.9583 3.2378 1.9530
C 0.1042 -1.6336 -1.7466
C -0.2911 0.8136 2.8455
H -0.0162 0.1562 -2.9475
C 0.0492 1.4053 1.4946
C -0.6628 -0.4102 -2.2809
H -2.6624 -1.2384 -2.3900
O -0.2003 4.6652 -0.1757
C -0.0218 -0.6725 3.0062
C 1.1905 -0.7310 0.7970
C 1.0217 2.7523 -0.7525
H 0.2914 1.3676 3.5800
C 0.1426 3.3859 0.1180
H 1.3982 -2.1758 2.3857
H 1.1640 -1.6095 -1.9866
C -0.3156 2.7258 1.2482
O -1.2831 -2.2794 -3.5278

Harmonic vibrations (cm^-1): 24, 30, 41, 55, 71, 82, 95, 108, 143, 150, 180, 190, 200, 225, 241, 252, 275, 294, 300, 303, 356, 365, 378, 404, 429, 434, 486, 500, 537, 540, 551, 604, 609, 644, 649, 673, 680, 720, 763, 783, 796, 846, 876, 879, 883, 903, 932, 934, 958, 977, 979, 1010, 1026, 1049, 1070, 1089, 1131, 1138, 1155, 1165, 1192, 1194, 1209, 1210, 1218, 1243, 1251, 1252, 1257, 1268, 1294, 1305, 1308, 1323, 1335, 1341, 1358, 1362, 1372, 1374, 1397, 1409, 1479, 1485, 1489, 1511, 1513, 1527, 1631, 1654, 3024, 3028, 3077, 3082, 3083, 3102, 3122, 3132, 3134, 3145, 3145, 3152, 3178, 3223, 3837
Zero-point energy: 732.1 kJ/mol
Entropy at 298.15 K (vibrations below 60 cm^-1 counted as 60): 629.2 J/(mol K)
Rotational constants (GHz): 0.222, 0.160, 0.143